**Computed reaction enthalpies from bond strengths (isolated molecules, 298.15 K, bond dissociation enthalpies in kJ/mol, from a machine-learned potential, ±1.9 kJ/mol)**

CC(C)N1CC1 + ClCl -> Cl + CC(CCl)N1CC1: ΔH -118 kJ/mol
  broken: H-C in CC(C)N1CC1 430, Cl-Cl in ClCl 242
  formed: H-Cl in Cl 431, C-Cl in CC(CCl)N1CC1 359